# Reaction enthalpies from bond strengths, calculated (gas phase, 298.15 K, bond dissociation enthalpies in kJ/mol, ±2 kJ/mol)

N#CCCNC(=O)CN + OO -> NCC(=O)O + N#CCCNO: ΔH -98.4 kJ/mol
  broken: C-N in N#CCCNC(=O)CN 414.4, O-O in OO 209.5
  formed: C-O in NCC(=O)O 455.2, N-O in N#CCCNO 267.1